Calculated bond strengths of O=C1C=C(F)C(=O)O1 (isolated molecules, 298.15 K, machine-learned potential, ±1.9 kJ/mol)

{"bond": "C-F", "radicals_formed": "O=C1[C]=CC(=O)O1 + fluorine atom ([F])", "bond_dissociation_enthalpy_kj_per_mol": 533}
{"bond": "C-H", "radicals_formed": "O=C1[C]=C(F)C(=O)O1 + hydrogen atom ([H])", "bond_dissociation_enthalpy_kj_per_mol": 508}